# Computed electron affinities of radicals (gas phase, 298.15 K, ±0.6 kcal/mol)

radical: anion; electron affinity (kcal/mol)
- CC(C[S])OC(=O)Cc1ccccc1: CC(C[S-])OC(=O)Cc1ccccc1; 54.3
- CC(CS)OC(=O)[CH]c1ccccc1: CC(CS)OC(=O)[CH-]c1ccccc1; 49.9